## Computed isomers (gas phase, 298.15 K, from a machine-learned potential, ±0.2 kcal/mol)

### C8H16O3Si

{"isomer": "C[Si](C)(C)/C=C(\\O)CCC(=O)O", "relative_enthalpy_kcal_per_mol": 0.0}
{"isomer": "C[Si](C)(C)/C=C(/O)CCC(=O)O", "relative_enthalpy_kcal_per_mol": 1.5}

### C14H23N5OS

{"isomer": "C[C@H]1N[C@H]2[C@](C)(CN)CC[C@@]2(NC(=O)c2ncns2)[C@H]1C", "relative_enthalpy_kcal_per_mol": 0.0}
{"isomer": "C[C@H]1N[C@H]2[C@@](C)(CN)CC[C@@]2(NC(=O)c2ncns2)[C@H]1C", "relative_enthalpy_kcal_per_mol": 0.9}
{"isomer": "C[C@H]1N[C@H]2[C@](C)(CN)CC[C@@]2(NC(=O)c2ncns2)[C@@H]1C", "relative_enthalpy_kcal_per_mol": 1.2}
{"isomer": "C[C@H]1N[C@H]2[C@](C)(CN)CC[C@]2(NC(=O)c2ncns2)[C@H]1C", "relative_enthalpy_kcal_per_mol": 8.8}

### C11H12S

{"isomer": "C[C@@H]1C=C[C@H](c2cccs2)C=C1", "relative_enthalpy_kcal_per_mol": 0.0}
{"isomer": "C[C@@H]1C=C[C@@H](c2cccs2)C=C1", "relative_enthalpy_kcal_per_mol": 0.1}